## Calculated geometry (gas phase, Å, at the energy minimum)

13
C2H6BBrO3
H 1.10 0.71 -1.97
H 0.37 0.78 1.53
O 1.01 1.62 -0.11
H 1.86 -0.14 -0.61
O -0.11 0.01 1.86
O -1.24 -1.90 1.08
H 0.30 2.19 -0.42
C 0.99 0.45 -0.91
B -0.55 -0.76 0.84
H -0.27 -1.25 -1.33
Br -1.81 0.69 -1.27
C -0.26 -0.38 -0.68
H -1.39 -2.03 2.02

Structure: OC[C@H](Br)B(O)O